## Bonds broken and formed (computed, isolated molecules, 298.15 K, bond dissociation enthalpies in kcal/mol, machine-learned potential, ±0.5 kcal/mol)

CS(=O)(=O)CC#CCN + chloromethane (CCl) → methane (C) + CS(=O)(=O)C(Cl)C#CCN: ΔH 1.3 kcal/mol
  broken: H-C in CS(=O)(=O)CC#CCN 90.4, C-Cl in chloromethane (CCl) 83.6
  formed: H-C in methane (C) 104.7, C-Cl in CS(=O)(=O)C(Cl)C#CCN 68.0